Bonds broken and formed, calculated (isolated molecules, 298.15 K, bond dissociation enthalpies in kcal/mol, ±0.6 kcal/mol):

CC(=O)OC1CCCC(CO)C1 + [H][H] (hydrogen) -> O (water) + CC(=O)OC1CCCC(C)C1: ΔH -22.2 kcal/mol
  broken: O-C in CC(=O)OC1CCCC(CO)C1 94.2, H-H in [H][H] (hydrogen) 104.1
  formed: O-H in O (water) 118.6, C-H in CC(=O)OC1CCCC(C)C1 101.9

COC(CCc1ccccc1)OC + ClCl (chlorine) -> Cl (hydrogen chloride) + COC(Cl)(CCc1ccccc1)OC: ΔH -34.7 kcal/mol
  broken: H-C in COC(CCc1ccccc1)OC 96.2, Cl-Cl in ClCl (chlorine) 57.8
  formed: H-Cl in Cl (hydrogen chloride) 103.0, C-Cl in COC(Cl)(CCc1ccccc1)OC 85.7